## Bond dissociation enthalpy by substituent, computed (gas phase, 298.15 K, ±2 kJ/mol)

| substituent | molecule | product | bond dissociation enthalpy (kJ/mol) |
| --- | --- | --- | --- |
| vinyl | C=Cc1ccc2c(CC)c[nH]c2c1 | C=Cc1c[c]c2c(CC)c[nH]c2c1 + [H] | 470 |
| isopropyl | CCc1c[nH]c2cc(C(C)C)ccc12 | CCc1c[nH]c2cc(C(C)C)c[c]c12 + [H] | 471 |
| cyclopropyl | CCc1c[nH]c2cc(C3CC3)ccc12 | CCc1c[nH]c2cc(C3CC3)c[c]c12 + [H] | 471 |
| ethyl | CCc1ccc2c(CC)c[nH]c2c1 | CCc1c[c]c2c(CC)c[nH]c2c1 + [H] | 471 |
| H | CCc1c[nH]c2ccccc12 | CCc1c[nH]c2ccc[c]c12 + [H] | 472 |
| phenyl | CCc1c[nH]c2cc(-c3ccccc3)ccc12 | CCc1c[nH]c2cc(-c3ccccc3)c[c]c12 + [H] | 472 |
| methylthio | CCc1c[nH]c2cc(SC)ccc12 | CCc1c[nH]c2cc(SC)c[c]c12 + [H] | 472 |
| hydroxy | CCc1c[nH]c2cc(O)ccc12 | CCc1c[nH]c2cc(O)c[c]c12 + [H] | 472 |
| ethynyl | C#Cc1ccc2c(CC)c[nH]c2c1 | C#Cc1c[c]c2c(CC)c[nH]c2c1 + [H] | 473 |
| chloro | CCc1c[nH]c2cc(Cl)ccc12 | CCc1c[nH]c2cc(Cl)c[c]c12 + [H] | 473 |
| methoxycarbonyl | CCc1c[nH]c2cc(C(=O)OC)ccc12 | CCc1c[nH]c2cc(C(=O)OC)c[c]c12 + [H] | 473 |
| fluoro | CCc1c[nH]c2cc(F)ccc12 | CCc1c[nH]c2cc(F)c[c]c12 + [H] | 474 |

| substituent | molecule | product | bond dissociation enthalpy (kJ/mol) |
| --- | --- | --- | --- |
| isopropyl | CCCCCCC(C)C | [CH2]CC + [CH2]CCC(C)C | 369 |
| methoxy | CCCCCCOC | [CH2]CC + [CH2]CCOC | 370 |
| dimethylamino | CCCCCCN(C)C | [CH2]CC + [CH2]CCN(C)C | 371 |
| benzyl | CCCCCCCc1ccccc1 | [CH2]CC + [CH2]CCCc1ccccc1 | 371 |
| methyl | CCCCCCC | [CH2]CC + [CH2]CCC | 371 |
| tert-butyl | CCCCCCC(C)(C)C | [CH2]CC + [CH2]CCC(C)(C)C | 372 |
| acetyl | CCCCCCC(C)=O | [CH2]CC + [CH2]CCC(C)=O | 372 |
| methoxycarbonyl | CCCCCCC(=O)OC | [CH2]CC + [CH2]CCC(=O)OC | 373 |
| bromo | CCCCCCBr | [CH2]CC + [CH2]CCBr | 373 |
| acetoxy | CCCCCCOC(C)=O | [CH2]CC + [CH2]CCOC(C)=O | 373 |
| chloro | CCCCCCCl | [CH2]CC + [CH2]CCCl | 373 |
| cyano | CCCCCCC#N | [CH2]CC + [CH2]CCC#N | 374 |

| substituent | molecule | product | bond dissociation enthalpy (kJ/mol) |
| --- | --- | --- | --- |
| methyl | Cc1ccc(C)[nH]1 | Cc1[c]cc(C)[nH]1 + [H] | 499 |
| mercapto | Cc1ccc(S)[nH]1 | Cc1[c]cc(S)[nH]1 + [H] | 499 |
| hydroxy | Cc1ccc(O)[nH]1 | Cc1[c]cc(O)[nH]1 + [H] | 499 |
| benzyl | Cc1ccc(Cc2ccccc2)[nH]1 | Cc1[c]cc(Cc2ccccc2)[nH]1 + [H] | 499 |
| H | Cc1ccc[nH]1 | Cc1[c]cc[nH]1 + [H] | 499 |
| acetyl | CC(=O)c1ccc(C)[nH]1 | CC(=O)c1c[c]c(C)[nH]1 + [H] | 499 |
| chloro | Cc1ccc(Cl)[nH]1 | Cc1[c]cc(Cl)[nH]1 + [H] | 500 |
| acetamido | CC(=O)Nc1ccc(C)[nH]1 | CC(=O)Nc1c[c]c(C)[nH]1 + [H] | 500 |
| methoxycarbonyl | COC(=O)c1ccc(C)[nH]1 | COC(=O)c1c[c]c(C)[nH]1 + [H] | 500 |
| formyl | Cc1ccc(C=O)[nH]1 | Cc1[c]cc(C=O)[nH]1 + [H] | 500 |
| carboxy | Cc1ccc(C(=O)O)[nH]1 | Cc1[c]cc(C(=O)O)[nH]1 + [H] | 500 |
| nitro | Cc1ccc([N+](=O)[O-])[nH]1 | Cc1[c]cc([N+](=O)[O-])[nH]1 + [H] | 502 |